Proton affinities, calculated (isolated molecules, 298.15 K, machine-learned potential, ±0.5 kcal/mol)

Brc1ccno1:

ion formed	atom	proton affinity (kcal/mol)
Brc1cc[nH+]o1	N	199.9

CN(C#N)c1nnno1:

ion formed	atom	proton affinity (kcal/mol)
CN(C#N)c1n[nH+]no1	N	180.1
CN(C#N)c1nn[nH+]o1	N	173.1

OC(O)C(O)C[SiH3]:

ion formed	atom	proton affinity (kcal/mol)
OC(O)C([OH2+])C[SiH3]	O	194.2
OC([OH2+])C(O)C[SiH3]	O	190.2

CN(C)CC(=O)CC=O:

ion formed	atom	proton affinity (kcal/mol)
C[NH+](C)CC(=O)CC=O	N	229.5

NNc1nncnc1S:

ion formed	atom	proton affinity (kcal/mol)
NNc1[nH+]ncnc1S	N	223.3
NNc1n[nH+]cnc1S	N	221.0
NNc1nnc[nH+]c1S	N	208.9
[NH3+]Nc1nncnc1S	N	205.8
N[NH2+]c1nncnc1S	N	195.9

O=Cc1ccc[nH]1:

ion formed	atom	proton affinity (kcal/mol)
[OH+]=Cc1ccc[nH]1	O	208.9

C=CC1CN1C(C)=O:

ion formed	atom	proton affinity (kcal/mol)
C=CC1CN1C(C)=[OH+]	O	211.6

acetylcyclobutane (CC(=O)C1CCC1):

ion formed	atom	proton affinity (kcal/mol)
CC(=[OH+])C1CCC1	O	201.5

C=CC(O)C1CCC1:

ion formed	atom	proton affinity (kcal/mol)
C=CC([OH2+])C1CCC1	O	194.7

Nc1csc(C(=O)O)n1:

ion formed	atom	proton affinity (kcal/mol)
Nc1csc(C(=O)O)[nH+]1	N	215.1
Nc1csc(C(O)=[OH+])n1	O	202.8
[NH3+]c1csc(C(=O)O)n1	N	201.1
Nc1csc(C(=O)[OH2+])n1	O	181.5

COCCOC:

ion formed	atom	proton affinity (kcal/mol)
COCC[OH+]C	O	202.9

NC(=O)n1cncn1:

ion formed	atom	proton affinity (kcal/mol)
NC(=O)n1c[nH+]cn1	N	211.3
NC(=O)n1cnc[nH+]1	N	198.7
NC(=[OH+])n1cncn1	O	193.2